# Reaction enthalpies from bond strengths, computed (isolated molecules, 298.15 K, bond dissociation enthalpies in kJ/mol, ±2 kJ/mol)

C=CN(C)CS + ClCl -> Cl + C=CN(CS)CCl; broken H-C in C=CN(C)CS 389.7, Cl-Cl in ClCl 242.0; formed H-Cl in Cl 431.1, C-Cl in C=CN(CS)CCl 324.2; ΔH 631.7 - 755.3 = -123.6 kJ/mol

CC(=O)OC1CCCC(C2CC2)N1 + O -> CC(=O)OO + C1CCC(C2CC2)NC1; broken O-C in CC(=O)OC1CCCC(C2CC2)N1 367.6, O-H in O 496.4; formed O-O in CC(=O)OO 191.6, C-H in C1CCC(C2CC2)NC1 384.3; ΔH 864.0 - 575.9 = 288.1 kJ/mol